Isomers (computed, isolated molecules, 298.15 K)

**C6H9NO (±0.8 kJ/mol)**

isomer: relative enthalpy (kJ/mol)
C=C[C@@H]1C[C@H]1C(N)=O: 0
C=C[C@@H]1C[C@@H]1C(N)=O: 5

**C10H18N2O (±2 kJ/mol)**

CN(C)[C@@H]1CCN(C2CC2)C(=O)C1: 0
O/N=C/[C@@H]1C[C@@H]2CCCC[C@H]2CN1: 21
C[C@@H]1CC[C@@]1(C#N)NOC(C)(C)C: 120

**C9H14O (±1.9 kJ/mol)**

C=C/C=C/[C@@H](C=O)C(C)C: 0
C#CC[C@@H]1CCCCOC1: 93
C=C(/C=C/OC)C1CCC1: 99
C=C(C)C=C=CCCOC: 129

**C11H20N6 (±1.1 kJ/mol)**

C(Cc1nn[nH]n1)C[C@@H]1NCN[C@@H]2CCC[C@H]12: 0
C(Cc1nn[nH]n1)C[C@@H]1NCN[C@@H]2CCC[C@@H]12: 1
C(Cc1nn[nH]n1)C[C@@H]1NCN[C@H]2CCC[C@@H]12: 6
C(Cc1nn[nH]n1)C[C@@H]1NCN[C@H]2CCC[C@H]12: 37